Calculated enthalpies of homolysis (isolated molecules, 298.15 K, ±0.5 kcal/mol)

COCN=CCCO:

| bond | radicals formed | enthalpy of homolysis (kcal/mol) |
| --- | --- | --- |
| C-O | methyl radical, [CH3] + [O]CN=CCCO | 82.7 |
| C-O | methoxy radical, C[O] + [CH2]N=CCCO | 76.8 |
| C-N | [CH2]OC + [N]=CCCO | 75.7 |
| C-C | [CH]=NCOC + [CH2]CO | 94.0 |
| C-C | [CH2]C=NCOC + [CH2]O | 78.6 |
| C-O | [CH2]CC=NCOC + hydroxyl radical, [OH] | 97.1 |
| C-H | [CH2]OCN=CCCO + hydrogen atom, [H] | 96.8 |
| C-H | CO[CH]N=CCCO + hydrogen atom, [H] | 81.4 |
| C-H | COCN=[C]CCO + hydrogen atom, [H] | 97.8 |
| C-H | COCN=C[CH]CO + hydrogen atom, [H] | 89.4 |
| C-H | COCN=CC[CH]O + hydrogen atom, [H] | 94.5 |
| O-H | COCN=CCC[O] + hydrogen atom, [H] | 108.4 |

CP(C)C1(C)CCC1:

| bond | radicals formed | enthalpy of homolysis (kcal/mol) |
| --- | --- | --- |
| C-P | methyl radical, [CH3] + C[P]C1(C)CCC1 | 74.1 |
| C-P | C[P]C + C[C]1CCC1 | 70.6 |
| C-C | CP(C)[C]1CCC1 + methyl radical, [CH3] | 84.5 |
| C-H | [CH2]P(C)C1(C)CCC1 + hydrogen atom, [H] | 96.6 |
| C-H | [CH2]C1(P(C)C)CCC1 + hydrogen atom, [H] | 98.9 |
| C-H | CP(C)C1(C)[CH]CC1 + hydrogen atom, [H] | 98.1 |
| C-H | CP(C)C1(C)C[CH]C1 + hydrogen atom, [H] | 99.4 |